Isomers of C11H20N6O2, computed (gas phase, 298.15 K, ±0.3 kcal/mol)

isomer: relative enthalpy (kcal/mol)
- CO[C@H](CO)c1ncnnc1N[C@H]1C[C@H](N)CCN1: 0.0
- CO[C@H](CO)c1ncnnc1N[C@@H]1C[C@H](N)CCN1: 1.2
- CO[C@H](CO)c1ncnnc1N[C@H]1C[C@@H](N)CCN1: 1.3
- CO[C@H](CO)c1ncnnc1N[C@@H]1C[C@@H](N)CCN1: 2.8